## Reaction enthalpies from bond strengths, calculated (isolated molecules, 298.15 K, bond dissociation enthalpies in kJ/mol, ±2 kJ/mol)

CC1CCCC1CN + O (water) -> NCO + CC1CCCC1 (methylcyclopentane); broken C-C in CC1CCCC1CN 331.0, O-H in O (water) 496.4; formed C-O in NCO 386.6, C-H in CC1CCCC1 (methylcyclopentane) 404.0; ΔH 827.4 - 790.6 = 36.8 kJ/mol

CCNC(N)=O + C (methane) -> CCNC(=O)NC + [H][H] (hydrogen); broken N-H in CCNC(N)=O 448.5, C-H in C (methane) 438.0; formed N-C in CCNC(=O)NC 371.4, H-H in [H][H] (hydrogen) 435.4; ΔH 886.5 - 806.8 = 79.7 kJ/mol

CC1CCOC1 + BrBr (bromine) -> CC1COC(Br)C1 + Br (hydrogen bromide); broken C-H in CC1CCOC1 390.4, Br-Br in BrBr (bromine) 192.5; formed C-Br in CC1COC(Br)C1 290.5, H-Br in Br (hydrogen bromide) 364.7; ΔH 582.9 - 655.2 = -72.3 kJ/mol

OCc1nccc(F)n1 + C (methane) -> CCc1nccc(F)n1 + O (water); broken C-O in OCc1nccc(F)n1 357.4, C-H in C (methane) 438.0; formed C-C in CCc1nccc(F)n1 336.3, O-H in O (water) 496.4; ΔH 795.4 - 832.7 = -37.3 kJ/mol